**Bond dissociation enthalpies, calculated (gas phase, 298.15 K, some bonds left out, ±2 kJ/mol)**

**CC#CC(C)O[N+](=O)[O-]**

bond	radicals formed	bond dissociation enthalpy (kJ/mol)
C-C	[CH3] (methyl radical) + [C]#CC(C)O[N+](=O)[O-]	531.7
C-H	[CH2]C(C#CC)O[N+](=O)[O-] + [H] (hydrogen atom)	434.8
C-H	[CH2]C#CC(C)O[N+](=O)[O-] + [H] (hydrogen atom)	383.5
C-C	CC#C[CH]O[N+](=O)[O-] + [CH3] (methyl radical)	336.9
C-O	CC#C[CH]C + [O][N+](=O)[O-]	294.6
N-O	CC#CC(C)[O] + O=[N+][O-]	177.9

**C=CS(=O)(=O)CCOC**

bond	radicals formed	bond dissociation enthalpy (kJ/mol)
C-H	C=[C]S(=O)(=O)CCOC + [H] (hydrogen atom)	470.5
C-H	[CH]=CS(=O)(=O)CCOC + [H] (hydrogen atom)	470.4
C-H	C=CS(=O)(=O)[CH]COC + [H] (hydrogen atom)	428.4
C-H	[CH2]OCCS(=O)(=O)C=C + [H] (hydrogen atom)	406.3
C-H	C=CS(=O)(=O)C[CH]OC + [H] (hydrogen atom)	393.3
C-C	[CH2]S(=O)(=O)C=C + [CH2]OC	377.4
C-O	[CH2]CS(=O)(=O)C=C + C[O] (methoxy radical)	358.8
C-O	C=CS(=O)(=O)CC[O] + [CH3] (methyl radical)	356.7
C-S	[CH]=C (vinyl radical) + COCC[S](=O)=O	334.6
C-S	C=C[S](=O)=O + [CH2]COC	306.2

**N#CC(F)c1csnn1**

bond	radicals formed	bond dissociation enthalpy (kJ/mol)
C-H	N#CC(F)c1[c]snn1 + [H] (hydrogen atom)	502.7
C-C	[C]#N + F[CH]c1csnn1	430.5
C-C	N#C[CH]F + [c]1csnn1	412.0
C-F	N#C[CH]c1csnn1 + [F] (fluorine atom)	373.7
C-H	N#C[C](F)c1csnn1 + [H] (hydrogen atom)	357.3